## Reaction thermochemistry, calculated (gas phase, 298.15 K, ±0.8 kcal/mol)

reaction: type | heat of reaction (kcal/mol) | ΔG (kcal/mol) | log10 K
NCC(C=O)C=CC1CC1 + [H][H] (hydrogen) ⇌ CC(C)C=CC(C=O)CN: opening of the three-membered ring with hydrogen | -37.7 | -30.1 | 22.1
NCC(C=O)C=CC1CC1 + C (methane) ⇌ CC=CC1CC1 + NCCC=O: exchange of groups with methane | 3.6 | 1.1 | -0.8
NCC(C=O)C=CC1CC1 + OO (hydrogen peroxide) ⇌ NCC(C=CC1CC1)C(=O)O + O (water): oxidation of the C(=O)-H group with hydrogen peroxide | -87.8 | -86.1 | 63.1
NCC(C=O)C=CC1CC1 + Br (hydrogen bromide) ⇌ NCC(C=O)C(Br)CC1CC1: addition of hydrogen bromide to the C=C bond | -15.4 | -4.2 | 3.1
NCC=CC(C=O)B(O)O + ClCl (chlorine) ⇌ NC(Cl)C=CC(C=O)B(O)O + Cl (hydrogen chloride): chlorination of a saturated carbon | -34.9 | -33.9 | 24.9
NCC=CC(C=O)B(O)O + C (methane) ⇌ C=CCN + CC(C=O)B(O)O: exchange of groups with methane | 3.9 | 2.1 | -1.6
NCC=CC(C=O)B(O)O + Cl (hydrogen chloride) ⇌ NCCC(Cl)C(C=O)B(O)O: addition of hydrogen chloride to the C=C bond | -15.2 | -3.5 | 2.6
NCC=CC(C=O)B(O)O + [H][H] (hydrogen) ⇌ NCCCC(C=O)B(O)O: hydrogenation of the C=C bond | -28.8 | -19.8 | 14.5
NCC=CC(C=O)c1ccc([N+](=O)[O-])cc1 + OO (hydrogen peroxide) ⇌ NCC=CC(C(=O)O)c1ccc([N+](=O)[O-])cc1 + O (water): oxidation of the C(=O)-H group with hydrogen peroxide | -88.4 | -86.7 | 63.6
NCC=CC(C=O)c1ccc([N+](=O)[O-])cc1 + C#N (hydrogen cyanide) ⇌ N#CC(O)C(C=CCN)c1ccc([N+](=O)[O-])cc1: addition of hydrogen cyanide to the carbonyl group | -14.7 | -3.0 | 2.2
NCC=CC(C=O)c1ccc([N+](=O)[O-])cc1 + O[N+](=O)[O-] (nitric acid) ⇌ NCC=CC(C=O)c1ccc([N+](=O)[O-])c([N+](=O)[O-])c1 + O (water): nitration of the aromatic ring with nitric acid | -19.2 | -17.4 | 12.7
NCC=CC(C=O)c1ccc([N+](=O)[O-])cc1 + ClCl (chlorine) ⇌ NCC=CC(Cl)(C=O)c1ccc([N+](=O)[O-])cc1 + Cl (hydrogen chloride): chlorination of a saturated carbon | -28.0 | -26.9 | 19.7
NCC=CC([SiH3])C=O + C#N (hydrogen cyanide) ⇌ N#CC(O)C([SiH3])C=CCN: addition of hydrogen cyanide to the carbonyl group | -12.2 | -0.9 | 0.6
NCC=CC([SiH3])C=O + ClCl (chlorine) ⇌ NC(Cl)C=CC([SiH3])C=O + Cl (hydrogen chloride): chlorination of a saturated carbon | -33.9 | -33.0 | 24.2
NCC=CC([SiH3])C=O + CO (methanol) ⇌ COC(O)C([SiH3])C=CCN: addition of methanol to the carbonyl group | -11.1 | 2.1 | -1.5
NCC=CC([SiH3])C=O + OO (hydrogen peroxide) ⇌ NCC=CC([SiH3])C(=O)O + O (water): oxidation of the C(=O)-H group with hydrogen peroxide | -88.2 | -86.8 | 63.7
Nc1ccc(C=CCC=O)cc1 + CN (methylamine) ⇌ CN=CCC=Cc1ccc(N)cc1 + O (water): imine formation with methylamine | -5.1 | -3.5 | 2.5
Nc1ccc(C=CCC=O)cc1 + O[N+](=O)[O-] (nitric acid) ⇌ Nc1ccc(C=CCC=O)c([N+](=O)[O-])c1 + O (water): nitration of the aromatic ring with nitric acid | -28.0 | -26.1 | 19.1
Nc1ccc(C=CCC=O)cc1 + BrBr (bromine) ⇌ Nc1ccc(C(Br)C(Br)CC=O)cc1: addition of bromine to the C=C bond | -26.2 | -13.9 | 10.2
Nc1ccc(C=CCC=O)cc1 + ClCl (chlorine) ⇌ Nc1ccc(C=CCC=O)cc1Cl + Cl (hydrogen chloride): chlorination of the aromatic ring | -30.4 | -29.6 | 21.7
O=CC(C=CBr)c1ccco1 + ClCl (chlorine) ⇌ O=CC(C=CBr)c1occc1Cl + Cl (hydrogen chloride): chlorination of the aromatic ring | -26.6 | -25.7 | 18.9
O=CC(C=CBr)c1ccco1 + Br (hydrogen bromide) ⇌ O=CC(c1ccco1)C(Br)CBr: addition of hydrogen bromide to the C=C bond | -18.5 | -7.3 | 5.3
O=CC(C=CBr)c1ccco1 + O[N+](=O)[O-] (nitric acid) ⇌ O=CC(C=CBr)c1cc([N+](=O)[O-])co1 + O (water): nitration of the aromatic ring with nitric acid | -26.5 | -24.8 | 18.2
O=CC(C=CBr)c1ccco1 + [H][H] (hydrogen) ⇌ O=CC(CCBr)c1ccco1: hydrogenation of the C=C bond | -33.1 | -24.2 | 17.8
O=CC(C=CC(F)(F)F)B(O)O + C (methane) ⇌ CC=CC(F)(F)F + O=CCB(O)O: exchange of groups with methane | -0.2 | -3.3 | 2.4
O=CC(C=CC(F)(F)F)B(O)O + OO (hydrogen peroxide) ⇌ O=C(O)C(C=CC(F)(F)F)B(O)O + O (water): oxidation of the C(=O)-H group with hydrogen peroxide | -88.4 | -87.1 | 63.9
O=CC(C=CC(F)(F)F)B(O)O + Br (hydrogen bromide) ⇌ O=CC(B(O)O)C(Br)CC(F)(F)F: addition of hydrogen bromide to the C=C bond | -18.6 | -7.0 | 5.1
O=CC(C=CC(F)(F)F)B(O)O + C (methane) ⇌ CC=O (acetaldehyde) + OB(O)CC=CC(F)(F)F: exchange of groups with methane | 3.4 | 0.5 | -0.4
O=CC(C=CC(F)(F)F)C1CCC1 + C#N (hydrogen cyanide) ⇌ N#CC(O)C(C=CC(F)(F)F)C1CCC1: addition of hydrogen cyanide to the carbonyl group | -14.1 | -2.8 | 2.0
O=CC(C=CC(F)(F)F)C1CCC1 + C (methane) ⇌ C=CC(C=O)C1CCC1 + CC(F)(F)F: exchange of groups with methane | -0.2 | -1.9 | 1.4
O=CC(C=CC(F)(F)F)C1CCC1 + Br (hydrogen bromide) ⇌ O=CC(CC(Br)C(F)(F)F)C1CCC1: addition of hydrogen bromide to the C=C bond | -15.3 | -3.5 | 2.5
O=CC(C=CC(F)(F)F)C1CCC1 + ClCl (chlorine) ⇌ O=CC(C=CC(F)(F)F)C1(Cl)CCC1 + Cl (hydrogen chloride): chlorination of a saturated carbon | -31.2 | -29.8 | 21.9
O=CC(C=CC(F)(F)F)Oc1ccccc1 + Cl (hydrogen chloride) ⇌ O=CC(Oc1ccccc1)C(Cl)CC(F)(F)F: addition of hydrogen chloride to the C=C bond | -14.9 | -3.6 | 2.6
O=CC(C=CC(F)(F)F)Oc1ccccc1 + CO (methanol) ⇌ COC(O)C(C=CC(F)(F)F)Oc1ccccc1: addition of methanol to the carbonyl group | -13.2 | 0.0 | 0.0
O=CC(C=CC(F)(F)F)Oc1ccccc1 + C (methane) ⇌ CC=O (acetaldehyde) + FC(F)(F)C=CCOc1ccccc1: exchange of groups with methane | 1.8 | -0.5 | 0.3
O=CC(C=CC(F)(F)F)Oc1ccccc1 + BrBr (bromine) ⇌ O=CC(Oc1ccccc1)C(Br)C(Br)C(F)(F)F: addition of bromine to the C=C bond | -21.9 | -9.3 | 6.8
O=CC(C=CC(F)(F)F)c1ccc(Cl)cc1 + CO (methanol) ⇌ COC(O)C(C=CC(F)(F)F)c1ccc(Cl)cc1: addition of methanol to the carbonyl group | -13.9 | -0.7 | 0.5
O=CC(C=CC(F)(F)F)c1ccc(Cl)cc1 + [H][H] (hydrogen) ⇌ O=CC(CCC(F)(F)F)c1ccc(Cl)cc1: hydrogenation of the C=C bond | -33.3 | -24.0 | 17.6
O=CC(C=CC(F)(F)F)c1ccc(Cl)cc1 + ClCl (chlorine) ⇌ O=CC(Cl)(C=CC(F)(F)F)c1ccc(Cl)cc1 + Cl (hydrogen chloride): chlorination of a saturated carbon | -26.9 | -26.0 | 19.0
O=CC(C=CC(F)(F)F)c1ccc(Cl)cc1 + Br (hydrogen bromide) ⇌ O=CC(c1ccc(Cl)cc1)C(Br)CC(F)(F)F: addition of hydrogen bromide to the C=C bond | -16.9 | -5.1 | 3.7
O=CC(C=CC1CC1)OC(F)(F)F + [H][H] (hydrogen) ⇌ CCCC=CC(C=O)OC(F)(F)F: opening of the three-membered ring with hydrogen | -35.5 | -27.8 | 20.4
O=CC(C=CC1CC1)OC(F)(F)F + OO (hydrogen peroxide) ⇌ O=C(O)C(C=CC1CC1)OC(F)(F)F + O (water): oxidation of the C(=O)-H group with hydrogen peroxide | -85.1 | -83.6 | 61.3
O=CC(C=CC1CC1)OC(F)(F)F + BrBr (bromine) ⇌ O=CC(OC(F)(F)F)C(Br)C(Br)C1CC1: addition of bromine to the C=C bond | -25.5 | -12.6 | 9.2
O=CC(C=CC1CC1)OC(F)(F)F + [H][H] (hydrogen) ⇌ O=CC(CCC1CC1)OC(F)(F)F: hydrogenation of the C=C bond | -29.5 | -19.7 | 14.5
O=CC(C=CC1CCC1)Cc1ccccc1 + ClCl (chlorine) ⇌ O=CC(C=CC1CCC1)Cc1ccccc1Cl + Cl (hydrogen chloride): chlorination of the aromatic ring | -29.6 | -28.7 | 21.0
O=CC(C=CC1CCC1)Cc1ccccc1 + ClCl (chlorine) ⇌ O=CC(C=CC1CCC1Cl)Cc1ccccc1 + Cl (hydrogen chloride): chlorination of a saturated carbon | -32.9 | -31.9 | 23.4
O=CC(C=CC1CCC1)Cc1ccccc1 + OO (hydrogen peroxide) ⇌ O=C(O)C(C=CC1CCC1)Cc1ccccc1 + O (water): oxidation of the C(=O)-H group with hydrogen peroxide | -85.5 | -83.9 | 61.5
O=CC(C=CC1CCC1)Cc1ccccc1 + Cl (hydrogen chloride) ⇌ O=CC(Cc1ccccc1)CC(Cl)C1CCC1: addition of hydrogen chloride to the C=C bond | -16.6 | -5.0 | 3.7